Effects of one substituent, calculated (isolated molecules, 298.15 K, machine-learned potential, ±2 kJ/mol)

Bond dissociation enthalpy:

| substituent | molecule | product | bond dissociation enthalpy (kJ/mol) |
| --- | --- | --- | --- |
| aminomethyl | NCC1CCN(c2ccccc2)CC1 | NCC1C[CH]N(c2ccccc2)CC1 + [H] | 364 |
| hydroxymethyl | OCC1CCN(c2ccccc2)CC1 | OCC1C[CH]N(c2ccccc2)CC1 + [H] | 372 |
| formyl | O=CC1CCN(c2ccccc2)CC1 | O=CC1C[CH]N(c2ccccc2)CC1 + [H] | 374 |
| amino | NC1CCN(c2ccccc2)CC1 | NC1C[CH]N(c2ccccc2)CC1 + [H] | 378 |
| chloro | ClC1CCN(c2ccccc2)CC1 | ClC1C[CH]N(c2ccccc2)CC1 + [H] | 378 |
| methoxycarbonyl | COC(=O)C1CCN(c2ccccc2)CC1 | COC(=O)C1C[CH]N(c2ccccc2)CC1 + [H] | 378 |
| cyano | N#CC1CCN(c2ccccc2)CC1 | N#CC1C[CH]N(c2ccccc2)CC1 + [H] | 378 |
| trifluoromethyl | FC(F)(F)C1CCN(c2ccccc2)CC1 | FC(F)(F)C1C[CH]N(c2ccccc2)CC1 + [H] | 379 |
| vinyl | C=CC1CCN(c2ccccc2)CC1 | C=CC1C[CH]N(c2ccccc2)CC1 + [H] | 380 |
| bromo | BrC1CCN(c2ccccc2)CC1 | BrC1C[CH]N(c2ccccc2)CC1 + [H] | 381 |
| acetamido | CC(=O)NC1CCN(c2ccccc2)CC1 | CC(=O)NC1C[CH]N(c2ccccc2)CC1 + [H] | 381 |
| acetyl | CC(=O)C1CCN(c2ccccc2)CC1 | CC(=O)C1C[CH]N(c2ccccc2)CC1 + [H] | 383 |
| methylthio | CSC1CCN(c2ccccc2)CC1 | CSC1C[CH]N(c2ccccc2)CC1 + [H] | 384 |
| nitro | O=[N+]([O-])C1CCN(c2ccccc2)CC1 | O=[N+]([O-])C1C[CH]N(c2ccccc2)CC1 + [H] | 384 |
| H | c1ccc(N2CCCCC2)cc1 | [CH]1CCCCN1c1ccccc1 + [H] | 384 |
| methyl | CC1CCN(c2ccccc2)CC1 | CC1C[CH]N(c2ccccc2)CC1 + [H] | 384 |
| carbamoyl | NC(=O)C1CCN(c2ccccc2)CC1 | NC(=O)C1C[CH]N(c2ccccc2)CC1 + [H] | 385 |
| fluoro | FC1CCN(c2ccccc2)CC1 | FC1C[CH]N(c2ccccc2)CC1 + [H] | 387 |
| acetoxy | CC(=O)OC1CCN(c2ccccc2)CC1 | CC(=O)OC1C[CH]N(c2ccccc2)CC1 + [H] | 391 |
| isopropyl | CC(C)C1CCN(c2ccccc2)CC1 | CC(C)C1C[CH]N(c2ccccc2)CC1 + [H] | 393 |

| substituent | molecule | product | bond dissociation enthalpy (kJ/mol) |
| --- | --- | --- | --- |
| bromo | BrC1CCN(Cc2ccccc2)C1 | BrC1[CH]CN(Cc2ccccc2)C1 + [H] | 405 |
| methylthio | CSC1CCN(Cc2ccccc2)C1 | CSC1[CH]CN(Cc2ccccc2)C1 + [H] | 405 |
| methylsulfonyl | CS(=O)(=O)C1CCN(Cc2ccccc2)C1 | CS(=O)(=O)C1[CH]CN(Cc2ccccc2)C1 + [H] | 407 |
| H | c1ccc(CN2CCCC2)cc1 | [CH]1CCN(Cc2ccccc2)C1 + [H] | 408 |
| chloro | ClC1CCN(Cc2ccccc2)C1 | ClC1[CH]CN(Cc2ccccc2)C1 + [H] | 409 |
| ethyl | CCC1CCN(Cc2ccccc2)C1 | CCC1[CH]CN(Cc2ccccc2)C1 + [H] | 409 |
| isopropyl | CC(C)C1CCN(Cc2ccccc2)C1 | CC(C)C1[CH]CN(Cc2ccccc2)C1 + [H] | 410 |
| formyl | O=CC1CCN(Cc2ccccc2)C1 | O=CC1[CH]CN(Cc2ccccc2)C1 + [H] | 410 |
| aminomethyl | NCC1CCN(Cc2ccccc2)C1 | NCC1[CH]CN(Cc2ccccc2)C1 + [H] | 410 |
| phenyl | c1ccc(CN2CCC(c3ccccc3)C2)cc1 | [CH]1CN(Cc2ccccc2)CC1c1ccccc1 + [H] | 410 |
| hydroxymethyl | OCC1CCN(Cc2ccccc2)C1 | OCC1[CH]CN(Cc2ccccc2)C1 + [H] | 412 |
| acetamido | CC(=O)NC1CCN(Cc2ccccc2)C1 | CC(=O)NC1[CH]CN(Cc2ccccc2)C1 + [H] | 412 |
| amino | NC1CCN(Cc2ccccc2)C1 | NC1[CH]CN(Cc2ccccc2)C1 + [H] | 412 |
| ethynyl | C#CC1CCN(Cc2ccccc2)C1 | C#CC1[CH]CN(Cc2ccccc2)C1 + [H] | 413 |
| methoxycarbonyl | COC(=O)C1CCN(Cc2ccccc2)C1 | COC(=O)C1[CH]CN(Cc2ccccc2)C1 + [H] | 413 |
| acetoxy | CC(=O)OC1CCN(Cc2ccccc2)C1 | CC(=O)OC1[CH]CN(Cc2ccccc2)C1 + [H] | 414 |
| cyano | N#CC1CCN(Cc2ccccc2)C1 | N#CC1[CH]CN(Cc2ccccc2)C1 + [H] | 414 |
| trifluoromethyl | FC(F)(F)C1CCN(Cc2ccccc2)C1 | FC(F)(F)C1[CH]CN(Cc2ccccc2)C1 + [H] | 414 |
| dimethylamino | CN(C)C1CCN(Cc2ccccc2)C1 | CN(C)C1[CH]CN(Cc2ccccc2)C1 + [H] | 414 |
| nitro | O=[N+]([O-])C1CCN(Cc2ccccc2)C1 | O=[N+]([O-])C1[CH]CN(Cc2ccccc2)C1 + [H] | 416 |

Proton affinity:

| substituent | molecule | product | proton affinity (kJ/mol) |
| --- | --- | --- | --- |
| nitro | COC(=O)c1nccc([N+](=O)[O-])n1 | COC(=O)c1nc([N+](=O)[O-])cc[nH+]1 | 862 |
| trifluoromethyl | COC(=O)c1nccc(C(F)(F)F)n1 | COC(=O)c1nc(C(F)(F)F)cc[nH+]1 | 881 |
| methylsulfonyl | COC(=O)c1nccc(S(C)(=O)=O)n1 | COC(=O)c1nc(S(C)(=O)=O)cc[nH+]1 | 883 |
| carboxy | COC(=O)c1nccc(C(=O)O)n1 | COC(=O)c1nc(C(=O)O)cc[nH+]1 | 884 |
| carbamoyl | COC(=O)c1nccc(C(N)=O)n1 | COC(=O)c1nc(C(N)=O)cc[nH+]1 | 901 |
| acetyl | COC(=O)c1nccc(C(C)=O)n1 | COC(=O)c1nc(C(C)=O)cc[nH+]1 | 903 |
| H | COC(=O)c1ncccn1 | COC(=O)c1nccc[nH+]1 | 913 |
| ethynyl | C#Cc1ccnc(C(=O)OC)n1 | C#Cc1cc[nH+]c(C(=O)OC)n1 | 919 |
| hydroxy | COC(=O)c1nccc(O)n1 | COC(=O)c1nc(O)cc[nH+]1 | 929 |
| hydroxymethyl | COC(=O)c1nccc(CO)n1 | COC(=O)c1nc(CO)cc[nH+]1 | 929 |
| mercapto | COC(=O)c1nccc(S)n1 | COC(=O)c1nc(S)cc[nH+]1 | 930 |
| acetoxy | COC(=O)c1nccc(OC(C)=O)n1 | COC(=O)c1nc(OC(C)=O)cc[nH+]1 | 931 |
| ethyl | CCc1ccnc(C(=O)OC)n1 | CCc1cc[nH+]c(C(=O)OC)n1 | 936 |
| isopropyl | COC(=O)c1nccc(C(C)C)n1 | COC(=O)c1nc(C(C)C)cc[nH+]1 | 938 |
| aminomethyl | COC(=O)c1nccc(CN)n1 | COC(=O)c1nc(CN)cc[nH+]1 | 943 |
| methylthio | COC(=O)c1nccc(SC)n1 | COC(=O)c1nc(SC)cc[nH+]1 | 946 |
| cyclopropyl | COC(=O)c1nccc(C2CC2)n1 | COC(=O)c1nc(C2CC2)cc[nH+]1 | 948 |
| acetamido | COC(=O)c1nccc(NC(C)=O)n1 | COC(=O)c1nc(NC(C)=O)cc[nH+]1 | 950 |
| amino | COC(=O)c1nccc(N)n1 | COC(=O)c1nc(N)cc[nH+]1 | 969 |
| dimethylamino | COC(=O)c1nccc(N(C)C)n1 | COC(=O)c1nc(N(C)C)cc[nH+]1 | 995 |